# Dissociation curves, computed (gas phase, molecules kept rigid in the shapes that they have in contact, zero with the same shapes far apart, machine-learned potential, ±0.004 eV)

## C[C@@H](Cl)CF and CN, Cl···N

distance (Å)  interaction energy (eV)
3.02          -0.093
3.22          -0.161
3.42          -0.177
3.62          -0.168
3.82          -0.148
4.12          -0.114
4.42          -0.084
4.92          -0.049
5.42          -0.028
6.42          -0.010
7.42          -0.004
9.42          -0.001

## C=C(O)CC#N and CF, H···F

distance (Å)  interaction energy (eV)
1.50          -0.060
1.70          -0.213
1.90          -0.245
2.10          -0.229
2.30          -0.198
2.60          -0.151
2.90          -0.113
3.40          -0.071
3.90          -0.046
4.90          -0.022
5.90          -0.012
7.90          -0.005

## CSC#[N+][O-] and CCO, N···O

distance (Å)  interaction energy (eV)
2.58          -0.190
2.78          -0.310
2.98          -0.337
3.18          -0.322
3.38          -0.291
3.68          -0.237
3.98          -0.188
4.48          -0.125
4.98          -0.083
5.98          -0.039
6.98          -0.021
8.98          -0.008

## CSC and Clc1ccccc1, S···C

distance (Å)  interaction energy (eV)
3.30          -0.085
3.50          -0.157
3.70          -0.174
3.90          -0.164
4.10          -0.144
4.40          -0.112
4.70          -0.084
5.20          -0.051
5.70          -0.032
6.70          -0.014
7.70          -0.007
9.70          -0.003

## C=C(C)[P@@H]CN and CN, N···N

distance (Å)  interaction energy (eV)
2.73          -0.116
2.93          -0.213
3.13          -0.235
3.33          -0.223
3.53          -0.197
3.83          -0.155
4.13          -0.118
4.63          -0.073
5.13          -0.045
6.13          -0.019
7.13          -0.010
9.13          -0.003

## O=C[C@@H](Cl)CO and c1cc[nH]c1, O···N

distance (Å)  interaction energy (eV)
2.62          -0.175
2.82          -0.319
3.02          -0.352
3.22          -0.333
3.42          -0.295
3.72          -0.231
4.02          -0.175
4.52          -0.108
5.02          -0.066
6.02          -0.028
7.02          -0.013
9.02          -0.004